Effects of one substituent (calculated, gas phase, 298.15 K, machine-learned potential, ±2 kJ/mol)

Bond dissociation enthalpy

{"substituent": "H", "molecule": "CC(=O)Oc1cccnc1", "product": "CC(=O)Oc1[c]ccnc1 + [H]", "bond_dissociation_enthalpy_kj_per_mol": 472}
{"substituent": "formyl", "molecule": "CC(=O)Oc1ccc(C=O)nc1", "product": "CC(=O)Oc1[c]cc(C=O)nc1 + [H]", "bond_dissociation_enthalpy_kj_per_mol": 472}
{"substituent": "tert-butyl", "molecule": "CC(=O)Oc1ccc(C(C)(C)C)nc1", "product": "CC(=O)Oc1[c]cc(C(C)(C)C)nc1 + [H]", "bond_dissociation_enthalpy_kj_per_mol": 472}
{"substituent": "aminomethyl", "molecule": "CC(=O)Oc1ccc(CN)nc1", "product": "CC(=O)Oc1[c]cc(CN)nc1 + [H]", "bond_dissociation_enthalpy_kj_per_mol": 473}
{"substituent": "isopropyl", "molecule": "CC(=O)Oc1ccc(C(C)C)nc1", "product": "CC(=O)Oc1[c]cc(C(C)C)nc1 + [H]", "bond_dissociation_enthalpy_kj_per_mol": 473}
{"substituent": "ethyl", "molecule": "CCc1ccc(OC(C)=O)cn1", "product": "CCc1c[c]c(OC(C)=O)cn1 + [H]", "bond_dissociation_enthalpy_kj_per_mol": 473}
{"substituent": "benzyl", "molecule": "CC(=O)Oc1ccc(Cc2ccccc2)nc1", "product": "CC(=O)Oc1[c]cc(Cc2ccccc2)nc1 + [H]", "bond_dissociation_enthalpy_kj_per_mol": 473}
{"substituent": "phenyl", "molecule": "CC(=O)Oc1ccc(-c2ccccc2)nc1", "product": "CC(=O)Oc1[c]cc(-c2ccccc2)nc1 + [H]", "bond_dissociation_enthalpy_kj_per_mol": 473}
{"substituent": "acetyl", "molecule": "CC(=O)Oc1ccc(C(C)=O)nc1", "product": "CC(=O)Oc1[c]cc(C(C)=O)nc1 + [H]", "bond_dissociation_enthalpy_kj_per_mol": 473}
{"substituent": "vinyl", "molecule": "C=Cc1ccc(OC(C)=O)cn1", "product": "C=Cc1c[c]c(OC(C)=O)cn1 + [H]", "bond_dissociation_enthalpy_kj_per_mol": 473}
{"substituent": "cyclopropyl", "molecule": "CC(=O)Oc1ccc(C2CC2)nc1", "product": "CC(=O)Oc1[c]cc(C2CC2)nc1 + [H]", "bond_dissociation_enthalpy_kj_per_mol": 474}
{"substituent": "methoxycarbonyl", "molecule": "COC(=O)c1ccc(OC(C)=O)cn1", "product": "COC(=O)c1c[c]c(OC(C)=O)cn1 + [H]", "bond_dissociation_enthalpy_kj_per_mol": 474}
{"substituent": "dimethylamino", "molecule": "CC(=O)Oc1ccc(N(C)C)nc1", "product": "CC(=O)Oc1[c]cc(N(C)C)nc1 + [H]", "bond_dissociation_enthalpy_kj_per_mol": 474}
{"substituent": "methylsulfonyl", "molecule": "CC(=O)Oc1ccc(S(C)(=O)=O)nc1", "product": "CC(=O)Oc1[c]cc(S(C)(=O)=O)nc1 + [H]", "bond_dissociation_enthalpy_kj_per_mol": 474}
{"substituent": "mercapto", "molecule": "CC(=O)Oc1ccc(S)nc1", "product": "CC(=O)Oc1[c]cc(S)nc1 + [H]", "bond_dissociation_enthalpy_kj_per_mol": 474}
{"substituent": "methylthio", "molecule": "CSc1ccc(OC(C)=O)cn1", "product": "CSc1c[c]c(OC(C)=O)cn1 + [H]", "bond_dissociation_enthalpy_kj_per_mol": 475}
{"substituent": "hydroxymethyl", "molecule": "CC(=O)Oc1ccc(CO)nc1", "product": "CC(=O)Oc1[c]cc(CO)nc1 + [H]", "bond_dissociation_enthalpy_kj_per_mol": 475}
{"substituent": "amino", "molecule": "CC(=O)Oc1ccc(N)nc1", "product": "CC(=O)Oc1[c]cc(N)nc1 + [H]", "bond_dissociation_enthalpy_kj_per_mol": 475}
{"substituent": "carboxy", "molecule": "CC(=O)Oc1ccc(C(=O)O)nc1", "product": "CC(=O)Oc1[c]cc(C(=O)O)nc1 + [H]", "bond_dissociation_enthalpy_kj_per_mol": 475}
{"substituent": "fluoro", "molecule": "CC(=O)Oc1ccc(F)nc1", "product": "CC(=O)Oc1[c]cc(F)nc1 + [H]", "bond_dissociation_enthalpy_kj_per_mol": 475}
{"substituent": "acetoxy", "molecule": "CC(=O)Oc1ccc(OC(C)=O)nc1", "product": "CC(=O)Oc1[c]cc(OC(C)=O)nc1 + [H]", "bond_dissociation_enthalpy_kj_per_mol": 475}
{"substituent": "nitro", "molecule": "CC(=O)Oc1ccc([N+](=O)[O-])nc1", "product": "CC(=O)Oc1[c]cc([N+](=O)[O-])nc1 + [H]", "bond_dissociation_enthalpy_kj_per_mol": 476}
{"substituent": "methoxy", "molecule": "COc1ccc(OC(C)=O)cn1", "product": "COc1c[c]c(OC(C)=O)cn1 + [H]", "bond_dissociation_enthalpy_kj_per_mol": 476}
{"substituent": "hydroxy", "molecule": "CC(=O)Oc1ccc(O)nc1", "product": "CC(=O)Oc1[c]cc(O)nc1 + [H]", "bond_dissociation_enthalpy_kj_per_mol": 476}
{"substituent": "carbamoyl", "molecule": "CC(=O)Oc1ccc(C(N)=O)nc1", "product": "CC(=O)Oc1[c]cc(C(N)=O)nc1 + [H]", "bond_dissociation_enthalpy_kj_per_mol": 478}
{"substituent": "acetamido", "molecule": "CC(=O)Nc1ccc(OC(C)=O)cn1", "product": "CC(=O)Nc1c[c]c(OC(C)=O)cn1 + [H]", "bond_dissociation_enthalpy_kj_per_mol": 479}
{"substituent": "ethynyl", "molecule": "C#Cc1ccc(OC(C)=O)cn1", "product": "C#Cc1c[c]c(OC(C)=O)cn1 + [H]", "bond_dissociation_enthalpy_kj_per_mol": 479}
{"substituent": "bromo", "molecule": "CC(=O)Oc1ccc(Br)nc1", "product": "CC(=O)Oc1[c]cc(Br)nc1 + [H]", "bond_dissociation_enthalpy_kj_per_mol": 479}
{"substituent": "chloro", "molecule": "CC(=O)Oc1ccc(Cl)nc1", "product": "CC(=O)Oc1[c]cc(Cl)nc1 + [H]", "bond_dissociation_enthalpy_kj_per_mol": 480}
{"substituent": "trifluoromethyl", "molecule": "CC(=O)Oc1ccc(C(F)(F)F)nc1", "product": "CC(=O)Oc1[c]cc(C(F)(F)F)nc1 + [H]", "bond_dissociation_enthalpy_kj_per_mol": 481}
{"substituent": "cyano", "molecule": "CC(=O)Oc1ccc(C#N)nc1", "product": "CC(=O)Oc1[c]cc(C#N)nc1 + [H]", "bond_dissociation_enthalpy_kj_per_mol": 481}

Exchange of chlorine for hydroxyl with O

{"substituent": "amino", "molecule": "NCCC(Cl)Cl", "product": "NCCC(O)Cl + Cl", "reaction_enthalpy_kj_per_mol": -17}
{"substituent": "hydroxymethyl", "molecule": "OCCCC(Cl)Cl", "product": "OCCCC(O)Cl + Cl", "reaction_enthalpy_kj_per_mol": -15}
{"substituent": "fluoro", "molecule": "FCCC(Cl)Cl", "product": "OC(Cl)CCF + Cl", "reaction_enthalpy_kj_per_mol": -6}
{"substituent": "difluoromethyl", "molecule": "FC(F)CCC(Cl)Cl", "product": "OC(Cl)CCC(F)F + Cl", "reaction_enthalpy_kj_per_mol": -5}
{"substituent": "H", "molecule": "CCC(Cl)Cl", "product": "CCC(O)Cl + Cl", "reaction_enthalpy_kj_per_mol": -4}
{"substituent": "tert-butyl", "molecule": "CC(C)(C)CCC(Cl)Cl", "product": "CC(C)(C)CCC(O)Cl + Cl", "reaction_enthalpy_kj_per_mol": -3}
{"substituent": "2-hydroxyethyl", "molecule": "OCCCCC(Cl)Cl", "product": "OCCCCC(O)Cl + Cl", "reaction_enthalpy_kj_per_mol": -3}

Proton affinity

{"substituent": "H", "molecule": "COC[Si](C)(C)C", "product": "C[OH+]C[Si](C)(C)C", "proton_affinity_kj_per_mol": 833}
{"substituent": "4-pyridyl", "molecule": "C[Si](C)(C)COCc1ccncc1", "product": "C[Si](C)(C)C[OH+]Cc1ccncc1", "proton_affinity_kj_per_mol": 834}
{"substituent": "chloromethyl", "molecule": "C[Si](C)(C)COCCCl", "product": "C[Si](C)(C)C[OH+]CCCl", "proton_affinity_kj_per_mol": 844}
{"substituent": "acetoxy", "molecule": "CC(=O)OCOC[Si](C)(C)C", "product": "CC(=O)OC[OH+]C[Si](C)(C)C", "proton_affinity_kj_per_mol": 851}
{"substituent": "cyclobutyl", "molecule": "C[Si](C)(C)COCC1CCC1", "product": "C[Si](C)(C)C[OH+]CC1CCC1", "proton_affinity_kj_per_mol": 859}
{"substituent": "4-aminophenyl", "molecule": "C[Si](C)(C)COCc1ccc(N)cc1", "product": "C[Si](C)(C)C[OH+]Cc1ccc(N)cc1", "proton_affinity_kj_per_mol": 885}